Tautomeric equilibria, calculated (isolated molecules, 298.15 K, ±0.6 kcal/mol)

| tautomer A | tautomer B | ΔH (A to B) (kcal/mol) | ΔG (A to B) (kcal/mol) | B at equilibrium (%) |
| --- | --- | --- | --- | --- |
| CN(C=CO)C=Cc1ccc(Cl)cc1 | CN(C=Cc1ccc(Cl)cc1)CC=O | -4.5 | -4.7 | >99 |